# Calculated bond dissociation enthalpies (isolated molecules, 298.15 K, ±2 kJ/mol)

## O=NOc1cccc(CF)c1

bond	radicals formed	bond dissociation enthalpy (kJ/mol)
N-O	[N]=O + [O]c1cccc(CF)c1	84
C-O	[O]N=O + FCc1c[c]ccc1	305
C-C	O=NOc1c[c]ccc1 + [CH2]F	432
C-F	[CH2]c1cccc(ON=O)c1 + fluorine atom ([F])	414
C-H	O=NOc1[c]ccc(CF)c1 + hydrogen atom ([H])	479
C-H	O=NOc1c[c]cc(CF)c1 + hydrogen atom ([H])	473
C-H	O=NOc1cc[c]c(CF)c1 + hydrogen atom ([H])	474
C-H	O=NOc1cccc([CH]F)c1 + hydrogen atom ([H])	365
C-H	O=NOc1[c]c(CF)ccc1 + hydrogen atom ([H])	477

## O=P(O)(O)Oc1cccc(CBr)c1

bond	radicals formed	bond dissociation enthalpy (kJ/mol)
O-P	O=[P](O)Oc1cccc(CBr)c1 + hydroxyl radical ([OH])	516
O-P	O=[P](O)O + [O]c1cccc(CBr)c1	384
C-O	[O]P(=O)(O)O + BrCc1c[c]ccc1	446
C-C	O=P(O)(O)Oc1c[c]ccc1 + [CH2]Br	429
C-Br	[CH2]c1cccc(OP(=O)(O)O)c1 + bromine atom ([Br])	244
O-H	[O]P(=O)(O)Oc1cccc(CBr)c1 + hydrogen atom ([H])	483
C-H	O=P(O)(O)Oc1[c]ccc(CBr)c1 + hydrogen atom ([H])	483
C-H	O=P(O)(O)Oc1c[c]cc(CBr)c1 + hydrogen atom ([H])	474
C-H	O=P(O)(O)Oc1cc[c]c(CBr)c1 + hydrogen atom ([H])	477
C-H	O=P(O)(O)Oc1cccc([CH]Br)c1 + hydrogen atom ([H])	369
C-H	O=P(O)(O)Oc1[c]c(CBr)ccc1 + hydrogen atom ([H])	481

## O=S(=O)(O)Oc1cccc(CCO)c1

bond	radicals formed	bond dissociation enthalpy (kJ/mol)
O-S	O=[S](=O)Oc1cccc(CCO)c1 + hydroxyl radical ([OH])	386
O-S	O=[S](=O)O + [O]c1cccc(CCO)c1	257
C-O	[O]S(=O)(=O)O + OCCc1c[c]ccc1	425
C-C	O=S(=O)(O)Oc1c[c]ccc1 + [CH2]CO	437
C-C	[CH2]c1cccc(OS(=O)(=O)O)c1 + [CH2]O	316
C-O	[CH2]Cc1cccc(OS(=O)(=O)O)c1 + hydroxyl radical ([OH])	399
O-H	[O]S(=O)(=O)Oc1cccc(CCO)c1 + hydrogen atom ([H])	455
C-H	O=S(=O)(O)Oc1[c]ccc(CCO)c1 + hydrogen atom ([H])	485
C-H	O=S(=O)(O)Oc1c[c]cc(CCO)c1 + hydrogen atom ([H])	467
C-H	O=S(=O)(O)Oc1cc[c]c(CCO)c1 + hydrogen atom ([H])	469
C-H	O=S(=O)(O)Oc1cccc([CH]CO)c1 + hydrogen atom ([H])	379
C-H	O=S(=O)(O)Oc1cccc(C[CH]O)c1 + hydrogen atom ([H])	398
O-H	[O]CCc1cccc(OS(=O)(=O)O)c1 + hydrogen atom ([H])	441
C-H	O=S(=O)(O)Oc1[c]c(CCO)ccc1 + hydrogen atom ([H])	464

## O=[N+]([O-])Cc1cccc([N+](=O)[O-])c1

bond	radicals formed	bond dissociation enthalpy (kJ/mol)
C-C	[CH2][N+](=O)[O-] + O=[N+]([O-])c1c[c]ccc1	426
C-H	O=[N+]([O-])[CH]c1cccc([N+](=O)[O-])c1 + hydrogen atom ([H])	374
C-H	O=[N+]([O-])Cc1[c]ccc([N+](=O)[O-])c1 + hydrogen atom ([H])	478
C-H	O=[N+]([O-])Cc1c[c]cc([N+](=O)[O-])c1 + hydrogen atom ([H])	477
C-H	O=[N+]([O-])Cc1cc[c]c([N+](=O)[O-])c1 + hydrogen atom ([H])	485
C-H	O=[N+]([O-])Cc1[c]c([N+](=O)[O-])ccc1 + hydrogen atom ([H])	486
C-N	O=[N+][O-] + [CH2]c1cccc([N+](=O)[O-])c1	197
C-N	O=[N+]([O-])Cc1c[c]ccc1 + O=[N+][O-]	303

## O=[N+]([O-])Nc1cccc(CF)c1

bond	radicals formed	bond dissociation enthalpy (kJ/mol)
C-N	[NH][N+](=O)[O-] + FCc1c[c]ccc1	429
C-C	O=[N+]([O-])Nc1c[c]ccc1 + [CH2]F	434
C-F	[CH2]c1cccc(N[N+](=O)[O-])c1 + fluorine atom ([F])	415
N-H	O=[N+]([O-])[N]c1cccc(CF)c1 + hydrogen atom ([H])	370
C-H	O=[N+]([O-])Nc1[c]ccc(CF)c1 + hydrogen atom ([H])	477
C-H	O=[N+]([O-])Nc1c[c]cc(CF)c1 + hydrogen atom ([H])	474
C-H	O=[N+]([O-])Nc1cc[c]c(CF)c1 + hydrogen atom ([H])	474
C-H	O=[N+]([O-])Nc1cccc([CH]F)c1 + hydrogen atom ([H])	366
C-H	O=[N+]([O-])Nc1[c]c(CF)ccc1 + hydrogen atom ([H])	476
N-N	O=[N+][O-] + [NH]c1cccc(CF)c1	146

## O=[N+]([O-])Oc1cccc(CCl)c1

bond	radicals formed	bond dissociation enthalpy (kJ/mol)
C-O	[O][N+](=O)[O-] + ClCc1c[c]ccc1	392
C-C	O=[N+]([O-])Oc1c[c]ccc1 + [CH2]Cl	422
C-Cl	[CH2]c1cccc(O[N+](=O)[O-])c1 + chlorine atom ([Cl])	298
C-H	O=[N+]([O-])Oc1[c]ccc(CCl)c1 + hydrogen atom ([H])	482
C-H	O=[N+]([O-])Oc1c[c]cc(CCl)c1 + hydrogen atom ([H])	475
C-H	O=[N+]([O-])Oc1cc[c]c(CCl)c1 + hydrogen atom ([H])	476
C-H	O=[N+]([O-])Oc1cccc([CH]Cl)c1 + hydrogen atom ([H])	361
C-H	O=[N+]([O-])Oc1[c]c(CCl)ccc1 + hydrogen atom ([H])	483
N-O	O=[N+][O-] + [O]c1cccc(CCl)c1	74

## O=[N+]([O-])Oc1cccc(CF)c1

bond	radicals formed	bond dissociation enthalpy (kJ/mol)
C-O	[O][N+](=O)[O-] + FCc1c[c]ccc1	393
C-C	O=[N+]([O-])Oc1c[c]ccc1 + [CH2]F	434
C-F	[CH2]c1cccc(O[N+](=O)[O-])c1 + fluorine atom ([F])	414
C-H	O=[N+]([O-])Oc1[c]ccc(CF)c1 + hydrogen atom ([H])	483
C-H	O=[N+]([O-])Oc1c[c]cc(CF)c1 + hydrogen atom ([H])	474
C-H	O=[N+]([O-])Oc1cc[c]c(CF)c1 + hydrogen atom ([H])	474
C-H	O=[N+]([O-])Oc1cccc([CH]F)c1 + hydrogen atom ([H])	365
C-H	O=[N+]([O-])Oc1[c]c(CF)ccc1 + hydrogen atom ([H])	481
N-O	O=[N+][O-] + [O]c1cccc(CF)c1	75

## O=[N+]([O-])Oc1cccc(CS)c1

bond	radicals formed	bond dissociation enthalpy (kJ/mol)
C-O	[O][N+](=O)[O-] + SCc1c[c]ccc1	393
C-C	O=[N+]([O-])Oc1c[c]ccc1 + [CH2]S	405
C-S	[CH2]c1cccc(O[N+](=O)[O-])c1 + sulfanyl radical ([SH])	261
C-H	O=[N+]([O-])Oc1[c]ccc(CS)c1 + hydrogen atom ([H])	483
C-H	O=[N+]([O-])Oc1c[c]cc(CS)c1 + hydrogen atom ([H])	474
C-H	O=[N+]([O-])Oc1cc[c]c(CS)c1 + hydrogen atom ([H])	475
C-H	O=[N+]([O-])Oc1cccc([CH]S)c1 + hydrogen atom ([H])	351
S-H	O=[N+]([O-])Oc1cccc(C[S])c1 + hydrogen atom ([H])	368
C-H	O=[N+]([O-])Oc1[c]c(CS)ccc1 + hydrogen atom ([H])	481
N-O	O=[N+][O-] + [O]c1cccc(CS)c1	72